**Enthalpies of homolysis (calculated, gas phase, 298.15 K, machine-learned potential, ±1.9 kJ/mol)**

CCC(=S)CCC(C)=O

{"bond": "C-H", "radicals_formed": "[CH2]CC(=S)CCC(C)=O + hydrogen atom ([H])", "enthalpy_of_homolysis_kj_per_mol": 427.1}
{"bond": "C-H", "radicals_formed": "[CH2]C(=O)CCC(=S)CC + hydrogen atom ([H])", "enthalpy_of_homolysis_kj_per_mol": 403.4}
{"bond": "C-H", "radicals_formed": "CCC(=S)C[CH]C(C)=O + hydrogen atom ([H])", "enthalpy_of_homolysis_kj_per_mol": 393.6}
{"bond": "C-C", "radicals_formed": "CCC(=S)CC[C]=O + methyl radical ([CH3])", "enthalpy_of_homolysis_kj_per_mol": 358.8}
{"bond": "C-C", "radicals_formed": "[CH2]CC(=S)CC + acetyl radical (C[C]=O)", "enthalpy_of_homolysis_kj_per_mol": 358.6}
{"bond": "C-C", "radicals_formed": "CC[C]=S + [CH2]CC(C)=O", "enthalpy_of_homolysis_kj_per_mol": 358.2}
{"bond": "C-C", "radicals_formed": "ethyl radical ([CH2]C) + CC(=O)CC[C]=S", "enthalpy_of_homolysis_kj_per_mol": 355.4}
{"bond": "C-H", "radicals_formed": "CCC(=S)[CH]CC(C)=O + hydrogen atom ([H])", "enthalpy_of_homolysis_kj_per_mol": 345.8}
{"bond": "C-H", "radicals_formed": "C[CH]C(=S)CCC(C)=O + hydrogen atom ([H])", "enthalpy_of_homolysis_kj_per_mol": 336.8}
{"bond": "C-C", "radicals_formed": "methyl radical ([CH3]) + [CH2]C(=S)CCC(C)=O", "enthalpy_of_homolysis_kj_per_mol": 304.7}
{"bond": "C-C", "radicals_formed": "[CH2]C(=S)CC + [CH2]C(C)=O", "enthalpy_of_homolysis_kj_per_mol": 285.7}

CCC(=S)CCOC

{"bond": "C-H", "radicals_formed": "[CH2]CC(=S)CCOC + hydrogen atom ([H])", "enthalpy_of_homolysis_kj_per_mol": 426.5}
{"bond": "C-H", "radicals_formed": "[CH2]OCCC(=S)CC + hydrogen atom ([H])", "enthalpy_of_homolysis_kj_per_mol": 404.6}
{"bond": "C-H", "radicals_formed": "CCC(=S)C[CH]OC + hydrogen atom ([H])", "enthalpy_of_homolysis_kj_per_mol": 399.4}
{"bond": "C-O", "radicals_formed": "[CH2]CC(=S)CC + methoxy radical (C[O])", "enthalpy_of_homolysis_kj_per_mol": 363.2}
{"bond": "C-C", "radicals_formed": "ethyl radical ([CH2]C) + COCC[C]=S", "enthalpy_of_homolysis_kj_per_mol": 357.2}
{"bond": "C-C", "radicals_formed": "CC[C]=S + [CH2]COC", "enthalpy_of_homolysis_kj_per_mol": 356.9}
{"bond": "C-O", "radicals_formed": "CCC(=S)CC[O] + methyl radical ([CH3])", "enthalpy_of_homolysis_kj_per_mol": 353.4}
{"bond": "C-H", "radicals_formed": "CCC(=S)[CH]COC + hydrogen atom ([H])", "enthalpy_of_homolysis_kj_per_mol": 350.7}
{"bond": "C-H", "radicals_formed": "C[CH]C(=S)CCOC + hydrogen atom ([H])", "enthalpy_of_homolysis_kj_per_mol": 335.9}
{"bond": "C-C", "radicals_formed": "methyl radical ([CH3]) + [CH2]C(=S)CCOC", "enthalpy_of_homolysis_kj_per_mol": 303.2}
{"bond": "C-C", "radicals_formed": "[CH2]C(=S)CC + [CH2]OC", "enthalpy_of_homolysis_kj_per_mol": 292.0}

CCC(=S)CN(C)C

{"bond": "C-H", "radicals_formed": "[CH2]CC(=S)CN(C)C + hydrogen atom ([H])", "enthalpy_of_homolysis_kj_per_mol": 424.7}
{"bond": "C-H", "radicals_formed": "[CH2]N(C)CC(=S)CC + hydrogen atom ([H])", "enthalpy_of_homolysis_kj_per_mol": 389.0}
{"bond": "C-C", "radicals_formed": "ethyl radical ([CH2]C) + CN(C)C[C]=S", "enthalpy_of_homolysis_kj_per_mol": 350.2}
{"bond": "C-H", "radicals_formed": "C[CH]C(=S)CN(C)C + hydrogen atom ([H])", "enthalpy_of_homolysis_kj_per_mol": 339.4}
{"bond": "C-N", "radicals_formed": "CCC(=S)C[N]C + methyl radical ([CH3])", "enthalpy_of_homolysis_kj_per_mol": 330.6}
{"bond": "C-C", "radicals_formed": "CC[C]=S + [CH2]N(C)C", "enthalpy_of_homolysis_kj_per_mol": 315.0}
{"bond": "C-H", "radicals_formed": "CCC(=S)[CH]N(C)C + hydrogen atom ([H])", "enthalpy_of_homolysis_kj_per_mol": 307.1}
{"bond": "C-C", "radicals_formed": "methyl radical ([CH3]) + [CH2]C(=S)CN(C)C", "enthalpy_of_homolysis_kj_per_mol": 299.6}
{"bond": "C-N", "radicals_formed": "[CH2]C(=S)CC + C[N]C", "enthalpy_of_homolysis_kj_per_mol": 257.1}